**Conformers (calculated, gas phase, atoms numbered as in the SMILES, hydrogens last, ±0.1 kcal/mol)**

CC(=O)c1ncc(OCCO)nc1N

{"conformer": "1", "shape": "C1-C2-C4-N5 1°; C6-C7-O8-C9 -179°; C7-O8-C9-C10 178°; O8-C9-C10-O11 -64°; C9-C10-O11-H23 59°; hydrogen bond N14-H···O3 1.92 Å", "relative_energy_kcal_per_mol": 0.00}
{"conformer": "2", "shape": "C1-C2-C4-N5 0°; C6-C7-O8-C9 168°; C7-O8-C9-C10 83°; O8-C9-C10-O11 -87°; C9-C10-O11-H23 34°; hydrogen bond O11-H···N12 1.92 Å; hydrogen bond N14-H···O3 1.91 Å", "relative_energy_kcal_per_mol": 0.17}
{"conformer": "3", "shape": "C1-C2-C4-N5 0°; C6-C7-O8-C9 179°; C7-O8-C9-C10 -85°; O8-C9-C10-O11 -61°; C9-C10-O11-H23 56°; hydrogen bond N14-H···O3 1.92 Å", "relative_energy_kcal_per_mol": 0.72}
{"conformer": "4", "shape": "C1-C2-C4-N5 0°; C6-C7-O8-C9 179°; C7-O8-C9-C10 -176°; O8-C9-C10-O11 72°; C9-C10-O11-H23 -168°; hydrogen bond N14-H···O3 1.92 Å", "relative_energy_kcal_per_mol": 1.90}
{"conformer": "5", "shape": "C1-C2-C4-N5 0°; C6-C7-O8-C9 -179°; C7-O8-C9-C10 -82°; O8-C9-C10-O11 -176°; C9-C10-O11-H23 74°; hydrogen bond N14-H···O3 1.92 Å", "relative_energy_kcal_per_mol": 2.36}

CC(=O)c1ncc([Si](C)(C)C)c(B(O)O)c1Cl

{"conformer": "1", "shape": "C1-C2-C4-N5 -17°; C6-C7-Si8-C9 -102°; C7-C12-B13-O14 -66°; C12-B13-O14-H31 -179°; C12-B13-O15-H32 8°", "relative_energy_kcal_per_mol": 0.00}
{"conformer": "2", "shape": "C1-C2-C4-N5 32°; C6-C7-Si8-C9 -97°; C7-C12-B13-O14 -74°; C12-B13-O14-H31 -179°; C12-B13-O15-H32 178°", "relative_energy_kcal_per_mol": 3.64}
{"conformer": "3", "shape": "C1-C2-C4-N5 -26°; C6-C7-Si8-C9 -138°; C7-C12-B13-O14 75°; C12-B13-O14-H31 179°; C12-B13-O15-H32 -178°", "relative_energy_kcal_per_mol": 3.64}
{"conformer": "4", "shape": "C1-C2-C4-N5 -21°; C6-C7-Si8-C9 -1°; C7-C12-B13-O14 -90°; C12-B13-O14-H31 -177°; C12-B13-O15-H32 176°", "relative_energy_kcal_per_mol": 4.00}